Reaction enthalpies from bond strengths (computed, isolated molecules, 298.15 K, bond dissociation enthalpies in kcal/mol, ±0.6 kcal/mol)

C#Cc1cocc1Cc1ccccc1 + hydrogen sulfide (S) -> SCc1ccccc1 + C#Cc1ccoc1: ΔH 7.7 kcal/mol
  broken: C-C in C#Cc1cocc1Cc1ccccc1 100.1, S-H in hydrogen sulfide (S) 90.9
  formed: C-S in SCc1ccccc1 62.3, C-H in C#Cc1ccoc1 121.0